# Conformers, computed (gas phase, atoms numbered as in the SMILES, hydrogens last, from a machine-learned potential, ±0.4 kJ/mol)

## COC(=O)c1cnc(S(C)(=O)=O)cn1

{"conformer": "1", "shape": "C1-O2-C3-O4 0°; O2-C3-C5-C6 175°; N7-C8-S9-C10 46°", "energy_above_the_lowest_kj_per_mol": 0.00}
{"conformer": "2", "shape": "C1-O2-C3-O4 0°; O2-C3-C5-C6 0°; N7-C8-S9-C10 50°", "energy_above_the_lowest_kj_per_mol": 4.96}

## CC(=O)C/C=C/c1ccc(N)cc1

{"conformer": "1", "shape": "C1-C2-C4-C5 -85°; C2-C4-C5-C6 113°; C5-C6-C7-C8 179°; C9-C10-N11-H23 27°", "energy_above_the_lowest_kj_per_mol": 0.00}
{"conformer": "2", "shape": "C1-C2-C4-C5 82°; C2-C4-C5-C6 -115°; C5-C6-C7-C8 -178°; C9-C10-N11-H23 156°", "energy_above_the_lowest_kj_per_mol": 0.03}
{"conformer": "3", "shape": "C1-C2-C4-C5 -167°; C2-C4-C5-C6 128°; C5-C6-C7-C8 179°; C9-C10-N11-H23 -26°", "energy_above_the_lowest_kj_per_mol": 1.28}
{"conformer": "4", "shape": "C1-C2-C4-C5 167°; C2-C4-C5-C6 -130°; C5-C6-C7-C8 176°; C9-C10-N11-H23 -155°", "energy_above_the_lowest_kj_per_mol": 1.31}

## CC(=O)C/C=C\c1ccc(N)cc1

{"conformer": "1", "shape": "C1-C2-C4-C5 73°; C2-C4-C5-C6 102°; C5-C6-C7-C8 -34°; C9-C10-N11-H23 157°", "energy_above_the_lowest_kj_per_mol": 0.00}
{"conformer": "2", "shape": "C1-C2-C4-C5 -169°; C2-C4-C5-C6 147°; C5-C6-C7-C8 36°; C9-C10-N11-H23 -157°", "energy_above_the_lowest_kj_per_mol": 2.36}
{"conformer": "3", "shape": "C1-C2-C4-C5 164°; C2-C4-C5-C6 -146°; C5-C6-C7-C8 145°; C9-C10-N11-H23 -156°", "energy_above_the_lowest_kj_per_mol": 2.37}
{"conformer": "4", "shape": "C1-C2-C4-C5 -84°; C2-C4-C5-C6 109°; C5-C6-C7-C8 -133°; C9-C10-N11-H23 26°", "energy_above_the_lowest_kj_per_mol": 3.30}
{"conformer": "5", "shape": "C1-C2-C4-C5 -178°; C2-C4-C5-C6 -104°; C5-C6-C7-C8 -136°; C9-C10-N11-H23 27°", "energy_above_the_lowest_kj_per_mol": 3.43}

## O=[N+]([O-])[C@@]12[C@@H]3CC[C@H](OC(F)(F)F)[C@@H]3CO[C@@H]1CC[C@@H]2F

{"conformer": "1", "shape": "O1-N2-C4-C5 -174°; C7-C8-O9-C10 171°; C8-O9-C10-F11 -174°", "energy_above_the_lowest_kj_per_mol": 0.00}
{"conformer": "2", "shape": "O1-N2-C4-C5 12°; C7-C8-O9-C10 171°; C8-O9-C10-F11 69°", "energy_above_the_lowest_kj_per_mol": 0.92}
{"conformer": "3", "shape": "O1-N2-C4-C5 5°; C7-C8-O9-C10 93°; C8-O9-C10-F11 -176°", "energy_above_the_lowest_kj_per_mol": 1.09}
{"conformer": "4", "shape": "O1-N2-C4-C5 69°; C7-C8-O9-C10 171°; C8-O9-C10-F11 -53°", "energy_above_the_lowest_kj_per_mol": 3.46}
{"conformer": "5", "shape": "O1-N2-C4-C5 94°; C7-C8-O9-C10 94°; C8-O9-C10-F11 -56°", "energy_above_the_lowest_kj_per_mol": 4.32}